## Conformers (computed, gas phase, atoms numbered as in the SMILES, hydrogens last, machine-learned potential, ±0.1 kcal/mol)

### O=C1CC[C@@H](O)O1

conformer	shape	energy above the lowest (kcal/mol)
1	C4-C5-O6-H13 173°	0.00
2	C4-C5-O6-H13 -177°	1.63
3	C4-C5-O6-H13 54°	2.52

13
O=C1CC[C@@H](O)O1 conformer 1, 0.00 kcal/mol
O -1.28 0.14 -2.36
C -0.69 0.12 -1.33
C -1.21 0.37 0.07
C 0.06 0.59 0.88
C 1.07 -0.22 0.10
O 1.02 -1.54 0.55
O 0.65 -0.15 -1.26
H -1.90 1.21 0.06
H -1.75 -0.52 0.39
H 0.00 0.25 1.91
H 0.35 1.64 0.87
H 2.09 0.17 0.12
H 1.58 -2.08 -0.02

13
O=C1CC[C@@H](O)O1 conformer 2, 1.63 kcal/mol
O 1.90 -1.87 0.61
C 1.06 -1.09 0.29
C -0.45 -1.22 0.42
C -0.94 0.21 0.23
C 0.16 0.85 -0.58
O 0.33 2.17 -0.19
O 1.35 0.10 -0.29
H -0.79 -1.88 -0.38
H -0.70 -1.67 1.37
H -1.91 0.29 -0.26
H -0.99 0.74 1.19
H 0.00 0.78 -1.66
H 0.99 2.58 -0.75

13
O=C1CC[C@@H](O)O1 conformer 3, 2.52 kcal/mol
O 0.91 1.33 2.19
C 0.45 0.70 1.29
C -0.63 1.10 0.31
C -0.45 0.11 -0.82
C 0.12 -1.11 -0.11
O 0.94 -1.92 -0.86
O 0.85 -0.57 1.01
H -0.53 2.15 0.05
H -1.59 0.97 0.81
H 0.31 0.48 -1.53
H -1.35 -0.12 -1.38
H -0.66 -1.76 0.29
H 1.64 -1.38 -1.24

### O=C1CC[C@@H](S)O1

conformer	shape	energy above the lowest (kcal/mol)
1	C4-C5-S6-H13 172°	0.00
2	C4-C5-S6-H13 -171°	0.74
3	C4-C5-S6-H13 49°	1.17
4	C4-C5-S6-H13 44°	1.29
5	C4-C5-S6-H13 -62°	1.92

13
O=C1CC[C@@H](S)O1 conformer 1, 0.00 kcal/mol
O 1.02 2.16 1.28
C 0.60 1.17 0.75
C -0.58 0.31 1.14
C -0.34 -0.98 0.36
C 0.46 -0.48 -0.84
S -0.69 -0.02 -2.17
O 1.19 0.65 -0.37
H -1.48 0.82 0.81
H -0.62 0.19 2.21
H -1.25 -1.49 0.06
H 0.27 -1.67 0.94
H 1.18 -1.19 -1.22
H 0.24 0.53 -2.96

13
O=C1CC[C@@H](S)O1 conformer 2, 0.74 kcal/mol
O -1.03 1.54 -2.06
C -0.53 0.85 -1.21
C 0.87 0.92 -0.64
C 0.76 0.13 0.65
C -0.38 -0.84 0.34
S -1.28 -1.24 1.84
O -1.21 -0.16 -0.61
H 1.54 0.44 -1.36
H 1.18 1.95 -0.53
H 1.67 -0.40 0.94
H 0.47 0.79 1.47
H -0.02 -1.76 -0.12
H -2.03 -2.22 1.30

13
O=C1CC[C@@H](S)O1 conformer 3, 1.17 kcal/mol
O 0.44 2.24 1.54
C 0.15 1.27 0.92
C -0.45 1.18 -0.47
C -0.17 -0.26 -0.87
C -0.16 -0.97 0.48
S 0.79 -2.48 0.57
O 0.32 0.01 1.42
H -1.52 1.37 -0.38
H -0.03 1.93 -1.12
H -0.89 -0.70 -1.55
H 0.82 -0.34 -1.32
H -1.17 -1.26 0.78
H 1.89 -1.99 0.00

13
O=C1CC[C@@H](S)O1 conformer 4, 1.29 kcal/mol
O -0.55 -2.65 -0.13
C -0.39 -1.47 -0.03
C 0.85 -0.72 0.39
C 0.32 0.67 0.73
C -0.92 0.76 -0.17
S -0.62 1.53 -1.78
O -1.39 -0.58 -0.29
H 1.34 -1.23 1.21
H 1.54 -0.70 -0.46
H -0.00 0.70 1.77
H 1.02 1.48 0.55
H -1.72 1.34 0.27
H 0.52 0.88 -2.05

### O=C1O[C@@H](Br)C[C@@H]1C(F)(F)F

conformer	shape	energy above the lowest (kcal/mol)
1	C6-C7-C8-F9 -62°	0.00
2	C6-C7-C8-F9 -56°	2.20

15
O=C1O[C@@H](Br)C[C@@H]1C(F)(F)F conformer 1, 0.00 kcal/mol
O 1.93 1.37 -0.88
C 1.09 0.91 -0.18
O 1.15 1.00 1.19
C -0.01 0.47 1.77
Br -1.28 1.92 2.14
C -0.59 -0.50 0.75
C -0.18 0.16 -0.55
C 0.04 -0.80 -1.69
F 1.03 -1.65 -1.43
F 0.31 -0.18 -2.83
F -1.07 -1.54 -1.88
H 0.23 0.06 2.74
H -1.66 -0.65 0.87
H -0.07 -1.46 0.86
H -0.92 0.90 -0.88

15
O=C1O[C@@H](Br)C[C@@H]1C(F)(F)F conformer 2, 2.20 kcal/mol
O 1.84 -1.87 -0.24
C 1.10 -0.95 -0.38
O 1.38 0.11 -1.20
C 0.32 1.05 -1.20
Br 0.00 1.64 -3.01
C -0.90 0.35 -0.60
C -0.27 -0.74 0.26
C -0.10 -0.31 1.71
F 0.61 0.82 1.79
F -1.29 -0.06 2.26
F 0.51 -1.23 2.44
H 0.63 1.93 -0.65
H -1.48 -0.11 -1.40
H -1.53 1.04 -0.05
H -0.82 -1.68 0.27